# Heats of reaction, computed (isolated molecules, 298.15 K, ±0.02 to 0.06 eV)

reaction: type | ΔH (eV)
OCc1nccc(Br)n1 + chlorine, ClCl -> OCc1ncc(Cl)c(Br)n1 + hydrogen chloride, Cl: chlorination of the aromatic ring | -1.104
OCc1nccc(Br)n1 + hydrogen chloride, Cl -> OCc1nccc(Cl)n1 + hydrogen bromide, Br: exchange of bromine for chlorine | 0.018
OCc1nccc(Br)n1 + nitric acid, O[N+](=O)[O-] -> O=[N+]([O-])c1cnc(CO)nc1Br + water, O: nitration of the aromatic ring with nitric acid | -0.843
OCc1nccc(Br)n1 -> O=Cc1nccc(Br)n1 + hydrogen, [H][H]: loss of hydrogen from the alcohol | 1.003
O=[N+]([O-])c1nccc2c(C#COC3CCSC3B(O)O)nncc12 + chlorine, ClCl -> O=[N+]([O-])c1nc(Cl)cc2c(C#COC3CCSC3B(O)O)nncc12 + hydrogen chloride, Cl: chlorination of the aromatic ring | -1.264
O=[N+]([O-])c1nccc2c(C#COC3CCSC3B(O)O)nncc12 + nitric acid, O[N+](=O)[O-] -> O=[N+]([O-])c1ncc([N+](=O)[O-])c2c(C#COC3CCSC3B(O)O)nncc12 + water, O: nitration of the aromatic ring with nitric acid | -0.628
O=[N+]([O-])c1nccc2c(C#COC3CCSC3B(O)O)nncc12 + chlorine, ClCl -> O=[N+]([O-])c1ncc(Cl)c2c(C#COC3CCSC3B(O)O)nncc12 + hydrogen chloride, Cl: chlorination of the aromatic ring | -0.961
O=[N+]([O-])c1nccc2c(C#COC3CCSC3B(O)O)nncc12 + 3 hydrogen, [H][H] -> Nc1nccc2c(C#COC3CCSC3B(O)O)nncc12 + 2 water, O: reduction of the nitro group with hydrogen | -5.375
CS(=O)COC=C[N+](=O)[O-] + water, O -> CS(=O)COC(O)C[N+](=O)[O-]: addition of water to the C=C bond | -0.941
CS(=O)COC=C[N+](=O)[O-] + hydrogen chloride, Cl -> CS(=O)COCC(Cl)[N+](=O)[O-]: addition of hydrogen chloride to the C=C bond | -0.377
CS(=O)COC=C[N+](=O)[O-] + 1,3-butadiene, C=CC=C -> CS(=O)COC1CC=CCC1[N+](=O)[O-]: Diels-Alder reaction with 1,3-butadiene | -1.862
CS(=O)COC=C[N+](=O)[O-] + hydrogen, [H][H] -> CS(=O)COCC[N+](=O)[O-]: hydrogenation of the C=C bond | -1.312
CP(C)CC(=O)C(=O)CC1CC1 + hydroxylamine, NO -> CP(C)CC(=O)C(CC1CC1)=NO + water, O: oxime formation | -0.572
CP(C)CC(=O)C(=O)CC1CC1 + methanol, CO -> COC(O)(CP(C)C)C(=O)CC1CC1: addition of methanol to the carbonyl group | -0.429
CP(C)CC(=O)C(=O)CC1CC1 + hydrogen, [H][H] -> CP(C)CC(=O)C(O)CC1CC1: hydrogenation of the C=O bond | -0.746
CP(C)CC(=O)C(=O)CC1CC1 + chlorine, ClCl -> CP(CCl)CC(=O)C(=O)CC1CC1 + hydrogen chloride, Cl: chlorination of a saturated carbon | -1.092
COCBC[N+](=O)[O-] + chlorine, ClCl -> COCBC(Cl)[N+](=O)[O-] + hydrogen chloride, Cl: chlorination of a saturated carbon | -0.925
COCBC[N+](=O)[O-] + chlorine, ClCl -> O=[N+]([O-])CBCOCCl + hydrogen chloride, Cl: chlorination of a saturated carbon | -1.342
COCBC[N+](=O)[O-] + 3 hydrogen, [H][H] -> COCBCN + 2 water, O: reduction of the nitro group with hydrogen | -4.324
NCCC(=O)CC(O)OC(F)(F)F + methanol, CO -> COC(O)(CCN)CC(O)OC(F)(F)F: addition of methanol to the carbonyl group | -0.467
NCCC(=O)CC(O)OC(F)(F)F + water, O -> NCCC(O)(O)CC(O)OC(F)(F)F: hydration of the carbonyl group | -0.350
NCCC(=O)CC(O)OC(F)(F)F + hydrogen cyanide, C#N -> N#CC(O)(CCN)CC(O)OC(F)(F)F: addition of hydrogen cyanide to the carbonyl group | -0.559
NCCC(=O)CC(O)OC(F)(F)F + hydrogen, [H][H] -> NCCC(O)CC(O)OC(F)(F)F: hydrogenation of the C=O bond | -0.588